Isomers of C8H10N2O3, calculated (isolated molecules, 298.15 K, machine-learned potential, ±2 kJ/mol)

isomer: enthalpy above the lowest of these (kJ/mol)
- CCOc1cccc(C[N+](=O)[O-])n1: 374
- COC(=O)c1cc(C)n(C(C)=O)n1: 107
- CN(C)c1cc(C(=O)O)cc(O)n1: 45
- CC(=O)Nc1cc(O)cc(CO)n1: 44
- CC(C)c1cc(C(=O)O)nc(O)n1: 0